Calculated geometry (gas phase, Å, at the energy minimum)

CC#C[C@@H]1CC[C@@H]1c1ccc([N+](=O)[O-])cc1, C13H13NO2:

29
C13H13NO2
H 1.6874 -2.0836 2.8617
C 0.5147 -0.2897 -0.8860
C -1.3668 0.6255 -2.1070
H -0.2205 -2.9811 0.8207
C -1.2808 -0.3254 2.2965
C 1.2398 0.8699 -1.1540
H -2.2128 1.5617 2.3637
C -0.7925 -0.3966 -1.3683
C 1.6807 -2.2493 1.7886
C 2.2723 -1.1498 0.8841
C -0.5673 -1.1299 1.7477
H 2.1039 -3.2263 1.5628
O -0.5259 3.8418 -3.3500
N -1.2100 2.8503 -3.1403
H -1.3704 -1.2848 -1.1511
C 0.6840 1.9057 -1.8947
C -0.6128 1.7628 -2.3586
H 2.1640 -0.1691 1.3454
H -1.7691 0.9038 3.9386
H 1.2328 2.8081 -2.1123
C 1.1206 -1.4136 -0.1075
O -2.3568 2.7008 -3.5375
H -2.3751 0.5592 -2.4836
H 1.4097 -2.2153 -0.7914
H -3.1558 0.2492 3.0688
C -2.1499 0.6477 2.9517
H 3.2912 -1.2740 0.5251
H 2.2497 0.9686 -0.7808
C 0.3159 -2.0664 1.0677

Rotational constants (GHz): 0.930, 0.296, 0.255

CC#C[C@@H]1CC[C@@H]1c1ccco1, C11H12O:

24
C11H12O
C -0.3169 0.6452 1.9445
C 1.9762 -0.9837 0.4523
H -3.3653 -0.9642 -0.6591
C -1.1756 1.7408 2.2862
C -2.8163 -1.3793 -1.5026
H 2.8668 -1.0523 1.0714
H -1.2399 3.7366 1.2870
H 3.0940 -1.0593 -1.4305
C 1.4825 0.4250 0.0746
C -0.8707 2.7375 1.4225
H -2.8886 -2.4644 -1.4555
O 0.1165 2.3481 0.5717
H 1.8068 -2.2873 -1.3930
H -1.9145 1.7786 3.0665
C -1.4220 -0.9485 -1.4670
H 1.1730 -1.5647 0.9026
C 2.1019 -1.2993 -1.0525
H -0.2762 -0.3234 2.4096
C -0.2731 -0.5794 -1.4377
C 0.4447 1.0648 0.9019
H -3.3001 -1.0469 -2.4193
H 1.3585 0.5122 -2.1804
C 1.1098 -0.1393 -1.3451
H 2.3285 1.1031 -0.0481

Rotational constants (GHz): 1.140, 0.807, 0.566